## Calculated isomers (isolated molecules, 298.15 K, ±1.5 kJ/mol)

### C5H13NO3Si

{"isomer": "C[Si](C)(C)N(CO)C(=O)O", "enthalpy_above_the_lowest_of_these_kj_per_mol": 0}
{"isomer": "COC(=O)CO[SiH2]N(C)C", "enthalpy_above_the_lowest_of_these_kj_per_mol": 137}
{"isomer": "CON(C(=O)O)[Si](C)(C)C", "enthalpy_above_the_lowest_of_these_kj_per_mol": 191}
{"isomer": "C[Si](C)(C)[C@@H](NO)C(=O)O", "enthalpy_above_the_lowest_of_these_kj_per_mol": 250}
{"isomer": "CO[C@@](O)([SiH3])CNC(C)=O", "enthalpy_above_the_lowest_of_these_kj_per_mol": 284}
{"isomer": "CN(C)COC(=O)OC[SiH3]", "enthalpy_above_the_lowest_of_these_kj_per_mol": 312}
{"isomer": "CC(C)(C)CO[SiH2][N+](=O)[O-]", "enthalpy_above_the_lowest_of_these_kj_per_mol": 358}
{"isomer": "C[Si](C)(C)COC[N+](=O)[O-]", "enthalpy_above_the_lowest_of_these_kj_per_mol": 465}

### C14H18O2

{"isomer": "C=C[C@@H](CO)OC/C=C/Cc1ccccc1", "enthalpy_above_the_lowest_of_these_kj_per_mol": 0}
{"isomer": "C=C[C@@H](CO)OC/C=C\\Cc1ccccc1", "enthalpy_above_the_lowest_of_these_kj_per_mol": 4}